## Calculated binding of pairs of molecules (gas phase, best geometry found, against the relaxed molecules far apart, ±0.4 kJ/mol)

| pair | binding energy (kJ/mol) | closest contact |
| --- | --- | --- |
| FC[C@@H]1C=CC1 with ethylene, C=C | 8.5 | H···H 2.45 Å |
| CC(C)(C)CF with fluorobenzene, Fc1ccccc1 | 13.0 | F···H 2.73 Å |
| C=CC(=C)C=C with dimethylamine, CNC | 13.4 | H···N 2.44 Å |
| acetylene, C#C with methyl formate, COC=O | 15.2 | H···O 2.19 Å |
| N#CC/C=C/S with hydrogen cyanide, C#N | 21.3 | N···H 2.16 Å |
| CSC(=O)CBr with methylamine, CN | 22.7 | O···H 2.30 Å |
| N#CC/C=C/F with trimethylamine, CN(C)C | 23.1 | H···N 2.33 Å |
| FCC(Cl)Cl with dimethylamine, CNC | 24.8 | H···N 2.18 Å |
| C[C@@H](CO)CF with N-methylacetamide, CNC(C)=O | 30.0 | O···H 1.99 Å |
| C=C/C=N/F with uracil, O=c1cc[nH]c(=O)[nH]1 | 42.1 | N···H 1.99 Å |
| CC(=N)N(C)C with hydrogen chloride, Cl | 47.4 | N···H 1.61 Å |
| O/C=C/CCO with OC=O | 48.0 | O···H 1.70 Å |

19
FC[C@@H]1C=CC1 and C=C, binding energy 8.5 kJ/mol
F -2.9459 -0.6063 -0.3868
C -2.2742 -0.5024 0.8263
C -0.8235 -0.1971 0.5808
C -0.0224 0.1577 1.8203
C 0.2298 1.4100 1.4138
C -0.5193 1.2610 0.1074
H -2.4021 -1.4484 1.3529
H -2.7462 0.2973 1.3989
H -0.3819 -0.9714 -0.0485
H 0.2433 -0.4104 2.7003
H 0.7849 2.2307 1.8452
H 0.0891 1.3298 -0.7933
H -1.4056 1.8842 -0.0116
C 2.3995 -0.6386 -1.2574
C 1.6568 -0.8394 -2.3436
H 3.4694 -0.7923 -1.2729
H 1.9639 -0.3148 -0.3217
H 0.5859 -0.6879 -2.3344
H 2.0984 -1.1619 -3.2758

24
C=CC(=C)C=C and CNC, binding energy 13.4 kJ/mol
C 0.2192 2.5670 3.1699
C -0.5519 2.1048 2.1791
C -0.3008 0.8842 1.4090
C -1.2168 0.4405 0.5294
C 0.9747 0.1722 1.6070
C 1.1026 -1.1566 1.6023
H 1.1137 2.0484 3.4847
H -0.0397 3.4729 3.6971
H -1.4504 2.6493 1.9121
H -1.0399 -0.4414 -0.0735
H -2.1537 0.9682 0.4066
H 1.8548 0.7862 1.7611
H 2.0702 -1.6224 1.7218
H 0.2444 -1.8027 1.4790
C 1.0287 -0.8633 -2.0815
N -0.1934 -1.6492 -2.0181
C -1.2187 -1.1158 -2.8996
H 1.8012 -1.3351 -1.4786
H 0.8383 0.1248 -1.6613
H 1.4059 -0.7316 -3.1041
H 0.0091 -2.6037 -2.2806
H -2.0918 -1.7650 -2.8865
H -0.8828 -0.9986 -3.9382
H -1.5229 -0.1333 -2.5371